## Computed binding of pairs of molecules (gas phase, best geometry found, against the relaxed molecules far apart, ±0.1 kcal/mol)

pair                      interaction energy (kcal/mol)  closest contact
FC(F)[C@@H]1CO1 with C#N  -4.3                           O···H 2.06 Å
NC=O with C1=CCC=C1       -5.4                           O···H 2.37 Å